# Bond strengths, computed (gas phase, 298.15 K, ±0.5 kcal/mol)

## CC(=O)CN=CCS

bond: radicals formed | bond dissociation enthalpy (kcal/mol)
C-S: [CH2]C=NCC(C)=O + sulfanyl radical, [SH] | 63.4
C-N: [CH2]C(C)=O + [N]=CCS | 69.5
C-C: acetyl radical, C[C]=O + [CH2]N=CCS | 70.6
C-H: CC(=O)[CH]N=CCS + hydrogen atom, [H] | 81.3
C-H: CC(=O)CN=C[CH]S + hydrogen atom, [H] | 84.2
C-C: [CH]=NCC(C)=O + [CH2]S | 84.9
C-C: methyl radical, [CH3] + O=[C]CN=CCS | 85.2
S-H: CC(=O)CN=CC[S] + hydrogen atom, [H] | 87.8
C-H: [CH2]C(=O)CN=CCS + hydrogen atom, [H] | 95.8
C-H: CC(=O)CN=[C]CS + hydrogen atom, [H] | 98.9

## CC(=O)CN=CC[N+](=O)[O-]

C-N: [CH2]C=NCC(C)=O + O=[N+][O-] | 46.8
C-C: acetyl radical, C[C]=O + [CH2]N=CC[N+](=O)[O-] | 69.9
C-N: [CH2]C(C)=O + [N]=CC[N+](=O)[O-] | 70.2
C-H: CC(=O)[CH]N=CC[N+](=O)[O-] + hydrogen atom, [H] | 83.6
C-C: methyl radical, [CH3] + O=[C]CN=CC[N+](=O)[O-] | 85.6
C-H: CC(=O)CN=C[CH][N+](=O)[O-] + hydrogen atom, [H] | 88.2
C-C: [CH]=NCC(C)=O + [CH2][N+](=O)[O-] | 88.3
C-H: [CH2]C(=O)CN=CC[N+](=O)[O-] + hydrogen atom, [H] | 95.9
C-H: CC(=O)CN=[C]C[N+](=O)[O-] + hydrogen atom, [H] | 99.0

## CC(=O)NCC=NCBr

C-Br: [CH2]N=CCNC(C)=O + bromine atom, [Br] | 58.2
C-N: CC(=O)NCC=[N] + [CH2]Br | 76.1
C-H: CC(=O)N[CH]C=NCBr + hydrogen atom, [H] | 77.8
C-N: CC([NH])=O + [CH2]C=NCBr | 85.4
C-C: [CH2]NC(C)=O + [CH]=NCBr | 87.0
C-H: CC(=O)NCC=N[CH]Br + hydrogen atom, [H] | 88.9
C-C: methyl radical, [CH3] + O=[C]NCC=NCBr | 89.2
C-N: acetyl radical, C[C]=O + [NH]CC=NCBr | 97.9
C-H: [CH2]C(=O)NCC=NCBr + hydrogen atom, [H] | 98.5
C-H: CC(=O)NC[C]=NCBr + hydrogen atom, [H] | 100.0
N-H: CC(=O)[N]CC=NCBr + hydrogen atom, [H] | 111.1